**Reaction thermochemistry (computed, gas phase, 298.15 K, machine-learned potential, ±1 kcal/mol)**

reaction	ΔH (kcal/mol)
COC(=O)c1ccc2ccc(C(C)C)nc2c1 + chlorine, ClCl = COC(=O)c1ccc2ccc(C(C)(C)Cl)nc2c1 + hydrogen chloride, Cl	-31.5